Calculated effects of one substituent (gas phase, 298.15 K, ±0.03 eV)

Deprotonation enthalpy:

substituent: molecule; product; deprotonation enthalpy (eV)
- cyano: COCC(=O)Nc1cccc(C#N)c1; CO[CH-]C(=O)Nc1cccc(C#N)c1; 15.602
- methylsulfonyl: COCC(=O)Nc1cccc(S(C)(=O)=O)c1; CO[CH-]C(=O)Nc1cccc(S(C)(=O)=O)c1; 15.618
- nitro: COCC(=O)Nc1cccc([N+](=O)[O-])c1; CO[CH-]C(=O)Nc1cccc([N+](=O)[O-])c1; 15.647
- trifluoromethyl: COCC(=O)Nc1cccc(C(F)(F)F)c1; CO[CH-]C(=O)Nc1cccc(C(F)(F)F)c1; 15.711
- formyl: COCC(=O)Nc1cccc(C=O)c1; CO[CH-]C(=O)Nc1cccc(C=O)c1; 15.733
- acetyl: COCC(=O)Nc1cccc(C(C)=O)c1; CO[CH-]C(=O)Nc1cccc(C(C)=O)c1; 15.736
- acetoxy: COCC(=O)Nc1cccc(OC(C)=O)c1; CO[CH-]C(=O)Nc1cccc(OC(C)=O)c1; 15.767
- bromo: COCC(=O)Nc1cccc(Br)c1; CO[CH-]C(=O)Nc1cccc(Br)c1; 15.774
- carbamoyl: COCC(=O)Nc1cccc(C(N)=O)c1; CO[CH-]C(=O)Nc1cccc(C(N)=O)c1; 15.777
- acetamido: COCC(=O)Nc1cccc(NC(C)=O)c1; CO[CH-]C(=O)Nc1cccc(NC(C)=O)c1; 15.784
- chloro: COCC(=O)Nc1cccc(Cl)c1; CO[CH-]C(=O)Nc1cccc(Cl)c1; 15.792
- carboxy: COCC(=O)Nc1cccc(C(=O)O)c1; CO[CH-]C(=O)Nc1cccc(C(=O)O)c1; 15.804
- fluoro: COCC(=O)Nc1cccc(F)c1; CO[CH-]C(=O)Nc1cccc(F)c1; 15.833
- mercapto: COCC(=O)Nc1cccc(S)c1; CO[CH-]C(=O)Nc1cccc(S)c1; 15.835
- methoxycarbonyl: COCC(=O)Nc1cccc(C(=O)OC)c1; CO[CH-]C(=O)Nc1cccc(C(=O)OC)c1; 15.835
- ethynyl: C#Cc1cccc(NC(=O)COC)c1; C#Cc1cccc(NC(=O)[CH-]OC)c1; 15.851
- methylthio: COCC(=O)Nc1cccc(SC)c1; CO[CH-]C(=O)Nc1cccc(SC)c1; 15.856
- hydroxy: COCC(=O)Nc1cccc(O)c1; CO[CH-]C(=O)Nc1cccc(O)c1; 15.885
- hydroxymethyl: COCC(=O)Nc1cccc(CO)c1; CO[CH-]C(=O)Nc1cccc(CO)c1; 15.887
- phenyl: COCC(=O)Nc1cccc(-c2ccccc2)c1; CO[CH-]C(=O)Nc1cccc(-c2ccccc2)c1; 15.890
- methoxy: COCC(=O)Nc1cccc(OC)c1; CO[CH-]C(=O)Nc1cccc(OC)c1; 15.920
- aminomethyl: COCC(=O)Nc1cccc(CN)c1; CO[CH-]C(=O)Nc1cccc(CN)c1; 15.924
- vinyl: C=Cc1cccc(NC(=O)COC)c1; C=Cc1cccc(NC(=O)[CH-]OC)c1; 15.926
- H: COCC(=O)Nc1ccccc1; CO[CH-]C(=O)Nc1ccccc1; 15.984
- tert-butyl: COCC(=O)Nc1cccc(C(C)(C)C)c1; CO[CH-]C(=O)Nc1cccc(C(C)(C)C)c1; 16.000
- ethyl: CCc1cccc(NC(=O)COC)c1; CCc1cccc(NC(=O)[CH-]OC)c1; 16.004
- isopropyl: COCC(=O)Nc1cccc(C(C)C)c1; CO[CH-]C(=O)Nc1cccc(C(C)C)c1; 16.006
- amino: COCC(=O)Nc1cccc(N)c1; CO[CH-]C(=O)Nc1cccc(N)c1; 16.008
- dimethylamino: COCC(=O)Nc1cccc(N(C)C)c1; CO[CH-]C(=O)Nc1cccc(N(C)C)c1; 16.009
- methyl: COCC(=O)Nc1cccc(C)c1; CO[CH-]C(=O)Nc1cccc(C)c1; 16.009
- cyclopropyl: COCC(=O)Nc1cccc(C2CC2)c1; CO[CH-]C(=O)Nc1cccc(C2CC2)c1; 16.026

substituent: molecule; product; deprotonation enthalpy (eV)
- trifluoromethyl: O=C(Cc1cccs1)C(=O)CC(F)(F)F; O=C([CH-]c1cccs1)C(=O)CC(F)(F)F; 14.216
- phenoxy: O=C(COc1ccccc1)C(=O)Cc1cccs1; O=C([CH-]c1cccs1)C(=O)COc1ccccc1; 14.345
- 4-chlorophenyl: O=C(Cc1ccc(Cl)cc1)C(=O)Cc1cccs1; O=C([CH-]c1cccs1)C(=O)Cc1ccc(Cl)cc1; 14.382
- 4-pyridyl: O=C(Cc1ccncc1)C(=O)Cc1cccs1; O=C([CH-]c1cccs1)C(=O)Cc1ccncc1; 14.384
- oxiranyl: O=C(Cc1cccs1)C(=O)CC1CO1; O=C([CH-]c1cccs1)C(=O)CC1CO1; 14.409
- methoxycarbonyl: COC(=O)CC(=O)C(=O)Cc1cccs1; COC(=O)CC(=O)C(=O)[CH-]c1cccs1; 14.428
- vinyl: C=CCC(=O)C(=O)Cc1cccs1; C=CCC(=O)C(=O)[CH-]c1cccs1; 14.444
- H: CC(=O)C(=O)Cc1cccs1; CC(=O)C(=O)[CH-]c1cccs1; 14.520
- benzyl: O=C(CCc1ccccc1)C(=O)Cc1cccs1; O=C([CH-]c1cccs1)C(=O)CCc1ccccc1; 14.532
- dimethylphosphino: CP(C)CC(=O)C(=O)Cc1cccs1; CP(C)CC(=O)C(=O)[CH-]c1cccs1; 14.662

Hydration of the carbonyl group with O:

substituent: molecule; product; reaction enthalpy (eV)
- methoxy: COCC(CC=O)OC; COCC(CC(O)O)OC; -0.434
- H: COC(C)CC=O; COC(C)CC(O)O; -0.433
- hydroxymethyl: COC(CC=O)CCO; COC(CCO)CC(O)O; -0.401
- dimethylphosphino: COC(CC=O)CP(C)C; COC(CC(O)O)CP(C)C; -0.390
- acetoxy: COC(CC=O)COC(C)=O; COC(COC(C)=O)CC(O)O; -0.364
- methoxycarbonyl: COC(=O)CC(CC=O)OC; COC(=O)CC(CC(O)O)OC; -0.354
- 2-hydroxyethyl: COC(CC=O)CCCO; COC(CCCO)CC(O)O; -0.328
- 4-methylphenyl: COC(CC=O)Cc1ccc(C)cc1; COC(Cc1ccc(C)cc1)CC(O)O; -0.311